Conformers of O/N=C\c1ccnnc1 (calculated, isolated molecules, atoms numbered as in the SMILES, hydrogens last, ±0.4 kJ/mol)

conformer	shape	relative energy (kJ/mol)
1	H10-O1-N2-C3 -180°; N2-C3-C4-C5 0°	0.0
2	H10-O1-N2-C3 -180°; N2-C3-C4-C5 179°	2.9